**Reaction thermochemistry, computed (gas phase, 298.15 K, from a machine-learned potential, ±3 kJ/mol)**

reaction: type; reaction enthalpy (kJ/mol); ΔG (kJ/mol); log10 K
- O=C(CP(=O)(O)O)OCC1CC1 + water (O) -> O=C(O)CP(=O)(O)O + hydroxymethylcyclopropane (OCC1CC1): hydrolysis of the C(=O)-O bond; 22.0; 14.6; -2.6
- O=C(CP(=O)(O)O)OCC1CC1 + chlorine (ClCl) -> O=C(CP(=O)(O)O)OCC1(Cl)CC1 + hydrogen chloride (Cl): chlorination of a saturated carbon; -118.4; -114.5; 20.1